**Calculated bonds broken and formed (isolated molecules, 298.15 K, bond dissociation enthalpies in kJ/mol, machine-learned potential, ±2 kJ/mol)**

N#CCC1=CC1c1ccncc1 + hydrogen peroxide, OO -> OC1=CC1c1ccncc1 + N#CCO; broken C-C in N#CCC1=CC1c1ccncc1 380.5, O-O in hydrogen peroxide, OO 209.5; formed C-O in OC1=CC1c1ccncc1 437.4, C-O in N#CCO 348.4; ΔH 590.0 - 785.8 = -195.8 kJ/mol

N#CCC1C=C1 + water, O -> N#CCO + C1=CC1; broken C-C in N#CCC1C=C1 352.8, O-H in water, O 496.4; formed C-O in N#CCO 348.4, C-H in C1=CC1 418.9; ΔH 849.2 - 767.3 = 81.9 kJ/mol